Relaxed molecules: computed positions (Å); atoms in the order of the SMILES, hydrogens last

# C=C(C)C/N=C/S(C)(=O)=O

atom x y z
C1 1.240 2.559 1.191
C2 0.987 1.255 1.304
C3 0.246 0.661 2.461
C4 1.470 0.296 0.251
N5 0.346 -0.448 -0.315
C6 0.177 -0.371 -1.560
S7 -1.156 -1.240 -2.348
C8 -2.010 -2.012 -1.016
O9 -2.006 -0.248 -2.938
O10 -0.561 -2.251 -3.171
H11 1.775 2.957 0.339
H12 0.921 3.259 1.951
H13 0.864 -0.079 2.974
H14 -0.649 0.143 2.118
H15 -0.043 1.428 3.176
H16 2.034 0.829 -0.521
H17 2.126 -0.445 0.712
H18 0.788 0.198 -2.267
H19 -2.819 -2.562 -1.492
H20 -1.334 -2.682 -0.497
H21 -2.399 -1.248 -0.351

# NC/C=N/Cc1ccccc1

atom x y z
N1 1.875 3.239 -0.662
C2 2.709 2.196 -0.099
C3 2.200 0.786 -0.224
N4 1.109 0.516 -0.805
C5 0.705 -0.883 -0.846
C6 -0.628 -1.070 -0.169
C7 -1.725 -0.290 -0.538
C8 -2.954 -0.468 0.082
C9 -3.105 -1.427 1.081
C10 -2.016 -2.204 1.456
C11 -0.784 -2.022 0.835
H12 0.959 3.190 -0.233
H13 1.709 3.033 -1.639
H14 3.700 2.241 -0.557
H15 2.870 2.401 0.962
H16 2.825 0.002 0.223
H17 1.451 -1.539 -0.381
H18 0.619 -1.165 -1.897
H19 -1.603 0.461 -1.306
H20 -3.797 0.142 -0.211
H21 -4.063 -1.564 1.560
H22 -2.122 -2.949 2.233
H23 0.065 -2.624 1.134

# O=C(O)c1cc(F)n[nH]1

atom x y z
O1 0.148 2.472 -0.476
C2 -0.495 1.452 -0.475
O3 -1.768 1.364 -0.885
C4 0.037 0.165 -0.023
C5 -0.496 -1.105 0.072
C6 0.573 -1.846 0.587
F7 0.569 -3.136 0.862
N8 1.666 -1.137 0.799
N9 1.312 0.095 0.417
H10 -2.028 2.252 -1.163
H11 -1.484 -1.432 -0.189
H12 1.965 0.856 0.471

# N#C/C=C(/CCO)C1CC1

atom x y z
N1 1.359 2.008 -2.832
C2 0.567 1.695 -2.046
C3 -0.433 1.357 -1.081
C4 -0.336 0.315 -0.237
C5 -1.396 0.098 0.804
C6 -0.886 0.447 2.201
O7 -0.583 1.822 2.334
C8 0.823 -0.616 -0.219
C9 1.422 -1.172 -1.477
C10 0.612 -2.064 -0.581
H11 -1.297 2.008 -1.051
H12 -1.697 -0.952 0.799
H13 -2.271 0.711 0.589
H14 -0.019 -0.173 2.450
H15 -1.663 0.241 2.933
H16 0.062 2.057 1.661
H17 1.514 -0.447 0.598
H18 0.982 -0.880 -2.417
H19 2.493 -1.302 -1.501
H20 1.119 -2.813 0.007
H21 -0.371 -2.346 -0.932

# OCSCc1ccc(C(F)(F)F)cc1

atom x y z
O1 -1.536 1.004 -3.108
C2 -0.182 0.652 -2.961
S3 0.114 -1.126 -2.956
C4 -0.856 -1.573 -1.484
C5 -0.355 -0.912 -0.237
C6 0.808 -1.363 0.391
C7 1.285 -0.735 1.530
C8 0.600 0.360 2.051
C9 1.144 1.076 3.250
F10 0.177 1.644 3.978
F11 1.990 2.056 2.898
F12 1.822 0.254 4.059
C13 -0.555 0.824 1.436
C14 -1.027 0.186 0.293
H15 -1.859 0.595 -3.915
H16 0.442 1.041 -3.767
H17 0.145 1.083 -2.017
H18 -0.770 -2.657 -1.417
H19 -1.898 -1.320 -1.665
H20 1.342 -2.209 -0.022
H21 2.179 -1.094 2.019
H22 -1.082 1.673 1.844
H23 -1.923 0.547 -0.195

# C[Si](C)(C)C#CCc1ccc(N)cc1

atom x y z
C1 2.284 -2.357 1.245
Si2 0.769 -2.076 2.295
C3 1.258 -1.638 4.038
C4 -0.316 -3.591 2.286
C5 -0.173 -0.679 1.578
C6 -0.798 0.243 1.091
C7 -1.538 1.348 0.493
C8 -1.138 1.675 -0.932
C9 -0.036 1.102 -1.555
C10 0.307 1.443 -2.860
C11 -0.447 2.372 -3.573
N12 -0.142 2.671 -4.905
C13 -1.557 2.949 -2.951
C14 -1.891 2.603 -1.651
H15 2.907 -1.463 1.213
H16 2.007 -2.611 0.221
H17 2.887 -3.175 1.644
H18 1.891 -0.750 4.055
H19 0.379 -1.435 4.651
H20 1.811 -2.457 4.502
H21 -1.224 -3.424 2.865
H22 -0.611 -3.851 1.268
H23 0.208 -4.446 2.716
H24 -2.604 1.110 0.520
H25 -1.407 2.234 1.120
H26 0.560 0.377 -1.018
H27 1.165 0.979 -3.328
H28 0.826 2.536 -5.143
H29 -0.464 3.577 -5.205
H30 -2.161 3.665 -3.493
H31 -2.756 3.063 -1.189

# O=[N+]([O-])N1CCC(C(F)(F)F)CC1

atom x y z
O1 -1.544 -3.275 -0.747
N2 -1.830 -2.352 -0.004
O3 -2.739 -2.349 0.809
N4 -1.087 -1.178 -0.131
C5 0.232 -1.381 -0.725
C6 0.843 -0.032 -1.067
C7 0.888 0.865 0.164
C8 1.502 2.205 -0.158
F9 0.797 2.876 -1.078
F10 2.746 2.073 -0.635
F11 1.576 2.984 0.928
C12 -0.516 1.023 0.732
C13 -1.119 -0.333 1.061
H14 0.114 -1.982 -1.618
H15 0.876 -1.930 -0.027
H16 1.843 -0.195 -1.466
H17 0.244 0.447 -1.843
H18 1.540 0.418 0.919
H19 -0.503 1.626 1.639
H20 -1.147 1.528 0.000
H21 -2.150 -0.225 1.373
H22 -0.564 -0.813 1.875

# O=C(O)C/N=C\c1ccco1

atom x y z
O1 -2.372 3.258 -0.091
C2 -1.636 2.643 -0.811
O3 -1.396 2.990 -2.077
C4 -0.898 1.398 -0.340
N5 -0.079 0.859 -1.402
C6 0.618 -0.193 -1.203
C7 0.733 -0.992 -0.001
C8 0.222 -0.977 1.270
C9 0.784 -2.098 1.944
C10 1.592 -2.713 1.044
O11 1.577 -2.062 -0.139
H12 -0.768 2.327 -2.420
H13 -0.300 1.684 0.530
H14 -1.651 0.683 -0.002
H15 1.214 -0.557 -2.034
H16 -0.466 -0.263 1.682
H17 0.609 -2.402 2.960
H18 2.217 -3.586 1.092